Computed bonds broken and formed (isolated molecules, 298.15 K, bond dissociation enthalpies in kJ/mol, ±3 kJ/mol)

CC(C)(C)C1CCC(=O)C([N+](=O)[O-])C1 + hydrogen bromide, Br → CC(C)(C)C1CCC(=O)C(Br)C1 + O=[NH+][O-]; broken C-N in CC(C)(C)C1CCC(=O)C([N+](=O)[O-])C1 210, Br-H in hydrogen bromide, Br 365; formed C-Br in CC(C)(C)C1CCC(=O)C(Br)C1 256, N-H in O=[NH+][O-] 294; ΔH 575 - 550 = 25 kJ/mol